Computed forces (eV/Å, ±0.009) and positions (Å), distorted molecules. Atoms in the order of the SMILES, hydrogens last

**CC(=O)N/C=N\C(=O)CCF**

Energy above the relaxed shape: 0.447 eV

atom Fx Fy Fz x y z
C1 -0.313 0.236 0.036 1.596 2.976 -1.634
C2 -4.017 3.458 0.303 0.229 2.778 -1.047
O3 4.579 -4.542 -0.141 -0.719 3.706 -1.013
N4 -0.124 0.863 -0.256 0.027 1.496 -0.525
C5 -0.266 -0.098 0.131 -1.151 1.129 0.043
N6 0.054 0.099 -0.052 -1.455 -0.020 0.552
C7 -0.002 -0.065 0.024 -0.500 -1.041 0.547
O8 0.009 0.036 -0.016 0.637 -0.961 0.097
C9 0.026 0.023 0.016 -1.002 -2.312 1.170
C10 -0.010 -0.041 -0.002 0.045 -3.398 1.171
F11 0.004 0.026 -0.006 -0.494 -4.538 1.753
H12 0.011 -0.013 0.001 1.682 3.991 -2.004
H13 -0.037 -0.007 -0.002 1.755 2.271 -2.450
H14 -0.024 0.005 0.029 2.358 2.789 -0.879
H15 0.085 -0.007 -0.026 0.747 0.783 -0.550
H16 0.034 0.021 -0.021 -1.896 1.915 0.052
H17 -0.017 0.001 -0.010 -1.891 -2.631 0.626
H18 0.003 0.002 -0.012 -1.334 -2.088 2.185
H19 0.003 -0.001 -0.002 0.357 -3.652 0.161
H20 0.004 0.004 0.007 0.921 -3.110 1.748

**N#CCC(=O)[C@@H](O)C#N**

Energy above the relaxed shape: 0.153 eV

atom Fx Fy Fz x y z
N1 -0.003 -0.001 0.028 1.389 -1.012 -2.402
C2 -0.001 0.043 -0.091 1.293 -0.995 -1.250
C3 -0.636 3.267 -1.402 1.112 -0.965 0.198
C4 0.000 0.085 -0.032 -0.286 -0.527 0.598
O5 0.010 -0.022 0.007 -0.877 -1.037 1.513
C6 -0.023 0.009 -0.014 -0.941 0.637 -0.160
O7 0.019 0.003 -0.020 -2.200 0.913 0.356
C8 -0.030 -0.036 0.001 -0.031 1.798 -0.066
N9 0.024 0.028 0.004 0.732 2.661 0.029
H10 -0.011 0.061 -0.019 1.820 -0.253 0.627
H11 0.655 -3.434 1.511 1.285 -1.866 0.594
H12 0.002 0.004 0.013 -1.013 0.360 -1.217
H13 -0.006 -0.007 0.016 -2.298 0.365 1.146